Proton affinities, computed (gas phase, 298.15 K, machine-learned potential, ±0.5 kcal/mol)

CN(C)C1CCNC1CO:

ion formed           atom  proton affinity (kcal/mol)
C[NH+](C)C1CCNC1CO   N     235.5
CN(C)C1CC[NH2+]C1CO  N     230.8

CN(C)C1CCNN1:

ion formed         atom  proton affinity (kcal/mol)
C[NH+](C)C1CCNN1   N     232.4
CN(C)C1CC[NH2+]N1  N     224.9
CN(C)C1CCN[NH2+]1  N     223.4

CN(C)C1CCOC(Cl)CC1:

ion formed              atom  proton affinity (kcal/mol)
C[NH+](C)C1CCOC(Cl)CC1  N     232.1

CN(C)C1CCOCC1N:

ion formed           atom  proton affinity (kcal/mol)
C[NH+](C)C1CCOCC1N   N     237.9
CN(C)C1CCOCC1[NH3+]  N     231.3